# Calculated enthalpies of isomers (isolated molecules, 298.15 K)

## C14H19N3O5S (±1.4 kJ/mol)

| isomer | enthalpy above the lowest of these (kJ/mol) |
| --- | --- |
| CC(=O)OCc1ncc(C(=O)O[C@@]2(N(C)C)NCC[C@H]3O[C@H]32)s1 | 5.2 |
| CC(=O)OCc1ncc(C(=O)O[C@@]2(N(C)C)NCC[C@@H]3O[C@@H]32)s1 | 0.0 |

## C2H6BNO4 (±1.5 kJ/mol)

| isomer | enthalpy above the lowest of these (kJ/mol) |
| --- | --- |
| O=C(O)CNB(O)O | 0.0 |
| N[C@@H](B(O)O)C(=O)O | 64.3 |

## C4H6ClN (±0.7 kJ/mol)

| isomer | enthalpy above the lowest of these (kJ/mol) |
| --- | --- |
| C=C(N)/C=C/Cl | 0.0 |
| C=C(N)/C=C\Cl | 7.0 |

## C12H14FN5O4S (±1.4 kJ/mol)

| isomer | enthalpy above the lowest of these (kJ/mol) |
| --- | --- |
| C=C[C@@]1([C@@H](C(=O)S(C)(=O)=O)n2nnnc2F)C[C@@]2(/C=N\O)C[C@H]21 | 3.7 |
| C=C[C@@]1([C@@H](C(=O)S(C)(=O)=O)n2nnnc2F)C[C@@]2(/C=N/O)C[C@H]21 | 0.0 |
| C=C[C@@]1([C@@H](C(=O)S(C)(=O)=O)n2nnnc2F)C[C@]2(/C=N/O)C[C@@H]21 | 8.2 |

## C14H17N (±3 kJ/mol)

| isomer | enthalpy above the lowest of these (kJ/mol) |
| --- | --- |
| C=C[C@@H](N/C=C\C1CC1)c1ccccc1 | 139.7 |
| Cc1ccc(C[C@@H](C#N)C2CCC2)cc1 | 0.0 |
| C#C[C@@H]1CCC[C@@H](Cc2ccccc2)N1 | 85.1 |
| Cc1ccc([C@@H](C#N)CC2CCC2)cc1 | 6.8 |

## C18H30N4OS (±1.4 kJ/mol)

| isomer | enthalpy above the lowest of these (kJ/mol) |
| --- | --- |
| CO[C@@]1([C@@H](Nc2cncc(N)c2)SC)CCC[C@H]2CCCC[C@@H]2N1 | 0.0 |
| CO[C@@]1([C@H](Nc2cncc(N)c2)SC)CCC[C@@H]2CCCC[C@@H]2N1 | 1.7 |
| CO[C@@]1([C@H](Nc2cncc(N)c2)SC)CCC[C@@H]2CCCC[C@H]2N1 | 2.5 |
| CO[C@@]1([C@@H](Nc2cncc(N)c2)SC)CCC[C@H]2CCCC[C@H]2N1 | 2.1 |

## C4H9N3O3 (±0.8 kJ/mol)

| isomer | enthalpy above the lowest of these (kJ/mol) |
| --- | --- |
| N[C@@H]1CO[C@@H](N[N+](=O)[O-])C1 | 14.5 |
| N[C@@H]1CO[C@H](N[N+](=O)[O-])C1 | 0.0 |

## C10H21O2P (±1 kJ/mol)

| isomer | enthalpy above the lowest of these (kJ/mol) |
| --- | --- |
| CC(C)(C)[C@@H]1CO[C@@H](P(C)(C)=O)C1 | 0.3 |
| CC(C)(C)[C@@H]1CO[C@H](P(C)(C)=O)C1 | 0.0 |